**Effects of one substituent, calculated (isolated molecules)**

**Length of the C-C bond**

{"substituent": "H", "molecule": "CCCC(=O)O", "length_of_the_c_c_bond_angstrom": 1.522}
{"substituent": "methoxymethyl", "molecule": "COCCCCC(=O)O", "length_of_the_c_c_bond_angstrom": 1.523}
{"substituent": "cyclopropyl", "molecule": "O=C(O)CCCC1CC1", "length_of_the_c_c_bond_angstrom": 1.524}
{"substituent": "vinyl", "molecule": "C=CCCCC(=O)O", "length_of_the_c_c_bond_angstrom": 1.532}
{"substituent": "4-methoxyphenyl", "molecule": "COc1ccc(CCCC(=O)O)cc1", "length_of_the_c_c_bond_angstrom": 1.533}

**Length of the C-O bond**

{"substituent": "amino", "molecule": "NCCO[SiH2]N", "length_of_the_c_o_bond_angstrom": 1.408}
{"substituent": "H", "molecule": "NCCO[SiH3]", "length_of_the_c_o_bond_angstrom": 1.409}
{"substituent": "hydroxy", "molecule": "NCCO[SiH2]O", "length_of_the_c_o_bond_angstrom": 1.410}
{"substituent": "difluoromethyl", "molecule": "NCCO[SiH2]C(F)F", "length_of_the_c_o_bond_angstrom": 1.412}
{"substituent": "4-cyanophenyl", "molecule": "N#Cc1ccc([SiH2]OCCN)cc1", "length_of_the_c_o_bond_angstrom": 1.425}

**Length of the C=S bond**

{"substituent": "formyl", "molecule": "O=CNC(=S)NCF", "length_of_the_c_s_bond_angstrom": 1.646}
{"substituent": "H", "molecule": "NC(=S)NCF", "length_of_the_c_s_bond_angstrom": 1.652}
{"substituent": "dimethylamino", "molecule": "CN(C)NC(=S)NCF", "length_of_the_c_s_bond_angstrom": 1.657}
{"substituent": "phenyl", "molecule": "FCNC(=S)Nc1ccccc1", "length_of_the_c_s_bond_angstrom": 1.658}
{"substituent": "hydroxymethyl", "molecule": "OCNC(=S)NCF", "length_of_the_c_s_bond_angstrom": 1.662}